## Computed proton affinities (isolated molecules, 298.15 K, ±2 kJ/mol)

### COC(C)(OC)C(F)F

ion formed	atom	proton affinity (kJ/mol)
COC(C)([OH+]C)C(F)F	O	811.8

### CCC1CN(F)CCO1

ion formed	atom	proton affinity (kJ/mol)
CCC1C[NH+](F)CCO1	N	866.2
CCC1CN(F)CC[OH+]1	O	806.1

### NC(=O)n1cccn1

ion formed	atom	proton affinity (kJ/mol)
NC(=O)n1ccc[nH+]1	N	876.3
NC(=[OH+])n1cccn1	O	847.3

### [C-]#[N+]CC=O

ion formed	atom	proton affinity (kJ/mol)
[C-]#[N+]CC=[OH+]	O	727.4